**Computed conformers of CO[C@@H]1Cc2scnc2[C@@H](CCO)[C@@](Br)(N(C)C)[C@H]1S(N)(=O)=O (gas phase, atoms numbered as in the SMILES, hydrogens last, ±0.004 eV)**

| conformer | shape | energy above the lowest (eV) |
| --- | --- | --- |
| 1 | C1-O2-C3-C4 -86°; C9-C10-C11-C12 -160°; C10-C11-C12-O13 -175°; C11-C12-O13-H36 73°; C10-C14-N16-C17 -178°; hydrogen bond N21-H···O2 2.23 Å | 0.000 |
| 2 | C1-O2-C3-C4 -87°; C9-C10-C11-C12 -70°; C10-C11-C12-O13 179°; C11-C12-O13-H36 55°; C10-C14-N16-C17 -32°; hydrogen bond N21-H···O2 2.10 Å | 0.007 |
| 3 | C1-O2-C3-C4 -65°; C9-C10-C11-C12 -76°; C10-C11-C12-O13 66°; C11-C12-O13-H36 -68°; C10-C14-N16-C17 -38°; hydrogen bond O13-H···N8 2.16 Å | 0.161 |
| 4 | C1-O2-C3-C4 -160°; C9-C10-C11-C12 -72°; C10-C11-C12-O13 -69°; C11-C12-O13-H36 -84°; C10-C14-N16-C17 -37° | 0.169 |
| 5 | C1-O2-C3-C4 -70°; C9-C10-C11-C12 -55°; C10-C11-C12-O13 -51°; C11-C12-O13-H36 82°; C10-C14-N16-C17 -166°; hydrogen bond O13-H···N8 2.22 Å | 0.169 |